Relaxed molecules: calculated positions (Å); atoms in no particular order

atom x y z
C1 2.19 0.29 -2.07
C2 0.70 0.22 -2.19
C3 -1.15 -0.10 1.11
H4 0.34 0.95 -2.92
O5 -1.07 1.11 1.60
C6 3.01 -0.73 -2.32
H7 -0.56 1.64 0.88
H8 0.39 -0.78 -2.51
H9 2.59 1.25 -1.75
H10 -0.69 -1.45 -0.48
H11 4.08 -0.63 -2.22
H12 -3.09 0.52 3.20
H13 -2.98 -0.98 4.16
C14 0.06 0.57 -0.86
H15 2.62 -1.69 -2.64
H16 -1.56 0.09 4.00
O17 0.16 1.75 -0.45
C18 -0.61 -0.44 -0.11
S19 -1.97 -1.29 2.07
C20 -2.44 -0.30 3.50

SMILES: C=CCC(=O)/C=C(\O)SC

---

atom x y z
O1 -0.39 0.54 0.36
C2 0.75 -0.08 0.84
F3 1.84 0.61 0.45
F4 -1.10 -1.17 -0.88
F5 0.11 0.34 -1.81
H6 0.83 -1.11 0.49
F7 -1.89 0.81 -1.17
Cl8 0.65 -0.07 2.59
C9 -0.81 0.13 -0.87

SMILES: F[C@@H](Cl)OC(F)(F)F

---

atom x y z
C1 -1.31 -0.54 0.46
H2 2.20 0.89 -1.48
H3 0.14 -1.24 -3.23
H4 1.71 -0.35 0.60
C5 0.25 -0.01 -1.53
H6 -1.06 -1.59 0.33
H7 -1.78 -0.94 2.57
C8 -1.24 -0.24 1.94
C9 -0.23 -1.04 -2.23
H10 0.94 1.94 -2.10
H11 1.56 0.63 -3.11
C12 0.26 -0.21 2.22
H13 1.34 1.31 1.06
C14 -0.22 0.35 -0.14
C15 1.30 0.91 -2.09
Cl16 -1.97 1.37 2.30
H17 -2.30 -0.36 0.04
H18 -0.99 -1.69 -1.85
C19 0.91 0.32 0.92
H20 -0.61 1.37 -0.18
H21 0.58 -1.23 2.41
H22 0.51 0.38 3.10

SMILES: C=C(C)[C@@H]1CC[C@@H](Cl)C1

---

atom x y z
H1 3.54 1.53 0.33
C2 2.55 1.84 2.22
C3 -1.25 -2.47 -0.78
O4 -2.73 -4.27 -1.20
C5 2.60 1.57 0.87
H6 -0.74 1.22 0.28
H7 -0.41 1.34 -1.76
O8 1.58 1.12 -1.18
H9 1.29 2.11 3.95
H10 0.78 0.81 -2.97
H11 -1.05 -2.53 0.30
C12 -1.11 -1.01 -1.16
H13 0.80 -1.35 -1.74
C14 1.33 1.90 2.89
C15 1.42 1.35 0.16
O16 -2.04 -0.22 -1.00
C17 -2.62 -3.10 -1.01
C18 0.16 1.67 2.18
C19 0.19 1.40 0.81
C20 0.46 0.72 -1.93
H21 -0.51 -3.09 -1.28
H22 -3.33 -1.36 -0.85
N23 0.09 -0.64 -1.64
H24 -0.80 1.71 2.68
H25 3.47 2.02 2.76
O26 -3.66 -2.28 -0.93

SMILES: O=C(O)CC(=O)NCOc1ccccc1

---

atom x y z
H1 3.36 1.60 -2.95
H2 -2.50 -3.42 0.55
H3 1.08 0.64 -2.95
C4 0.73 1.12 -0.87
C5 -1.81 -2.62 0.80
N6 3.34 2.18 -0.98
H7 0.81 1.77 1.19
C8 -1.09 -0.25 0.37
C9 2.77 1.62 -2.05
C10 1.49 1.08 -2.04
H11 3.09 2.67 0.99
H12 -2.66 -1.37 -0.63
H13 -0.05 -2.18 1.96
H14 -2.70 1.11 -0.30
H15 -0.37 -3.90 1.73
C16 -1.69 1.09 0.07
C17 -1.90 -1.46 0.15
H18 -1.41 1.92 0.70
Cl19 -1.64 -3.01 3.48
C20 -0.63 0.54 -0.85
C21 -0.83 -2.93 1.87
C22 1.33 1.70 0.24
C23 2.61 2.21 0.14
H24 -0.97 0.16 -1.80
H25 -0.37 -0.28 1.18

SMILES: ClC/C=C\[C@@H]1C[C@H]1c1ccncc1

---

atom x y z
H1 -2.00 0.65 -1.32
C2 -0.57 0.67 0.77
C3 0.64 -2.19 -0.87
C4 0.57 1.45 -1.25
N5 1.10 2.35 -1.77
N6 -1.31 -0.09 -1.40
H7 -2.63 2.98 1.76
C8 2.70 -1.83 -0.10
O9 -1.48 1.73 0.66
H10 0.30 0.96 1.36
O11 2.06 -0.63 -0.11
H12 -1.08 -0.21 -2.38
H13 2.15 -3.85 -0.67
H14 -1.04 -0.21 1.21
H15 -2.43 1.36 2.47
H16 -0.25 -2.64 -1.26
H17 -1.09 2.53 2.53
H18 3.72 -1.81 0.24
C19 -1.93 2.17 1.93
C20 0.80 -0.87 -0.58
C21 1.90 -2.81 -0.56
C22 -0.13 0.29 -0.65

SMILES: COC[C@@](N)(C#N)c1ccco1

---

atom x y z
H1 3.17 -1.96 0.63
C2 -0.20 -0.59 -1.47
H3 1.33 -2.16 -1.74
C4 -1.85 0.83 -0.13
C5 2.79 0.04 1.06
H6 1.94 -0.56 -1.33
N7 3.07 1.16 1.01
C8 1.13 -1.27 -1.14
H9 0.25 1.10 -0.25
H10 -1.22 2.52 1.15
C11 -2.08 2.07 0.69
H12 0.78 -2.63 0.51
C13 1.05 -1.58 0.37
C14 -0.09 -0.68 0.91
H15 -2.99 2.14 1.26
C16 -2.18 2.13 -0.81
H17 -0.18 -0.02 -2.40
C18 -0.46 0.27 -0.24
H19 0.20 -0.14 1.81
H20 -1.00 -1.34 -1.56
H21 -0.96 -1.29 1.16
H22 -3.16 2.24 -1.25
H23 2.31 -1.67 2.13
H24 -2.64 0.09 -0.11
H25 -1.38 2.63 -1.34
C26 2.38 -1.36 1.09

SMILES: N#CC[C@@H]1CC[C@@H](C2CC2)C1

---

atom x y z
C1 0.18 1.35 0.87
H2 2.22 1.24 1.39
O3 -0.15 2.40 1.35
N4 -1.61 1.06 -0.75
C5 0.26 -0.58 -0.54
H6 -1.96 1.88 -0.28
H7 0.39 -0.27 -1.59
H8 0.68 -2.74 -0.84
C9 -0.11 -2.04 -0.54
C10 1.61 -0.33 0.13
O11 -1.22 -2.42 -0.24
N12 1.46 0.81 0.90
C13 -0.72 0.36 0.15
H14 -2.41 0.47 -0.97
H15 -1.24 -0.21 0.94
O16 2.61 -0.98 0.02

SMILES: N[C@@H]1C(=O)NC(=O)[C@H]1C=O